# Computed enthalpies of homolysis of O=c1cc(-c2ccc(F)cc2)cc[nH]1 (isolated molecules, 298.15 K, ±0.03 eV)

bond,radicals formed,enthalpy of homolysis (eV)
C-F,O=c1cc(-c2cc[c]cc2)cc[nH]1 + fluorine atom ([F]),5.490
C-C,O=c1c[c]cc[nH]1 + Fc1cc[c]cc1,5.087
C-H,O=c1cc(-c2ccc(F)cc2)[c]c[nH]1 + hydrogen atom ([H]),5.045
C-H,O=c1[c]c(-c2ccc(F)cc2)cc[nH]1 + hydrogen atom ([H]),5.020
C-H,O=c1cc(-c2c[c]c(F)cc2)cc[nH]1 + hydrogen atom ([H]),5.002
C-H,O=c1cc(-c2ccc(F)cc2)c[c][nH]1 + hydrogen atom ([H]),4.910
C-H,O=c1cc(-c2[c]cc(F)cc2)cc[nH]1 + hydrogen atom ([H]),4.909
N-H,O=C1C=C(c2ccc(F)cc2)C=C[N]1 + hydrogen atom ([H]),4.189